Geometry and vibrations (calculated, isolated molecules, Å, at the energy minimum)

**CO[C@@H]1O[C@H]2CCSC[C@@]12C(F)(F)F, C8H11F3O2S**

Vibrational wavenumbers, cm⁻¹: 49, 67, 86, 127, 135, 143, 169, 197, 244, 271, 295, 303, 335, 373, 393, 487, 532, 568, 578, 608, 675, 676, 729, 789, 827, 845, 897, 928, 976, 978, 1013, 1046, 1058, 1080, 1115, 1165, 1172, 1183, 1187, 1206, 1215, 1244, 1265, 1267, 1292, 1303, 1334, 1353, 1367, 1390, 1409, 1425, 1474, 1484, 1490, 1494, 1500, 1521, 3020, 3040, 3040, 3069, 3074, 3075, 3088, 3096, 3123, 3130, 3162
Zero-point energy: 504 kJ/mol
Entropy at 298.15 K (vibrations below 60 cm^-1 counted as 60): 480.1 J/(mol K)
Rotational constants (GHz): 0.807, 0.570, 0.454

25
CO[C@@H]1O[C@H]2CCSC[C@@]12C(F)(F)F C8H11F3O2S
H 1.179 1.368 1.099
H 2.061 2.119 -1.014
H 0.587 -3.604 2.144
C -1.581 0.660 -0.776
F -2.356 -0.101 1.898
C 0.079 -1.059 0.236
C -1.259 0.630 1.685
C 0.731 1.105 -2.332
F -1.636 1.924 1.709
C 1.021 1.789 -1.006
H -1.885 1.701 -0.685
H -2.478 0.045 -0.711
C 0.799 0.896 0.193
S -0.926 0.346 -2.432
C -0.618 0.309 0.351
O 0.011 -1.829 1.371
H 0.811 1.821 -3.147
H -0.191 -1.641 -0.649
O 1.357 -0.427 0.032
F -0.443 0.459 2.721
H 1.795 -2.845 1.082
H 0.350 -3.617 0.380
H 1.455 0.310 -2.492
H 0.404 2.683 -0.883
C 0.733 -3.043 1.227

**CO[C@@H]1O[C@H]2CCSC[C@]12C(F)(F)F, C8H11F3O2S**

Vibrational wavenumbers, cm⁻¹: 55, 80, 102, 133, 150, 157, 209, 220, 238, 267, 296, 320, 330, 407, 409, 478, 512, 565, 571, 622, 640, 671, 728, 753, 792, 840, 866, 948, 958, 975, 1015, 1032, 1067, 1077, 1153, 1158, 1167, 1187, 1188, 1201, 1211, 1238, 1242, 1263, 1287, 1292, 1302, 1329, 1359, 1384, 1410, 1459, 1481, 1485, 1497, 1500, 1519, 1521, 3025, 3057, 3059, 3069, 3083, 3091, 3104, 3122, 3143, 3160, 3163
Zero-point energy: 505 kJ/mol
Entropy at 298.15 K (vibrations below 60 cm^-1 counted as 60): 472.7 J/(mol K)
Rotational constants (GHz): 0.799, 0.587, 0.477

25
CO[C@@H]1O[C@H]2CCSC[C@]12C(F)(F)F C8H11F3O2S
H -3.735 0.004 0.051
H 2.227 0.709 -0.126
F 1.208 0.594 -2.518
H -2.362 1.161 1.549
H -2.859 0.633 -1.332
H -1.761 2.036 0.137
C 2.865 -0.840 1.812
H 0.109 -2.231 -0.496
C -0.568 0.342 0.720
C 0.133 -0.089 -0.564
C 0.183 0.909 -1.708
S -2.175 -1.571 -0.631
C 1.400 0.137 0.300
F 0.373 2.168 -1.310
F -0.916 0.900 -2.470
C -1.882 1.048 0.578
O 1.835 -1.048 0.853
H -0.236 -1.581 -2.111
C -2.742 0.157 -0.366
O 0.644 0.960 1.211
H 2.502 -0.228 2.637
H 3.726 -0.354 1.348
H -0.736 -0.567 1.300
H 3.153 -1.820 2.177
C -0.383 -1.431 -1.044

**CO[C@@H]1O[C@@H]2CS[C@@H]3CCCO[C@@H]3[C@H]2[C@H]1C(N)=O, C12H19NO4S**

Vibrational wavenumbers, cm⁻¹: 41, 60, 77, 91, 109, 143, 147, 173, 178, 209, 254, 283, 298, 313, 321, 336, 371, 396, 416, 429, 480, 496, 520, 528, 549, 576, 615, 636, 676, 744, 760, 780, 822, 855, 858, 892, 905, 924, 932, 991, 998, 1008, 1023, 1042, 1048, 1063, 1098, 1107, 1126, 1135, 1142, 1149, 1164, 1168, 1187, 1200, 1212, 1229, 1235, 1246, 1263, 1272, 1281, 1291, 1312, 1316, 1340, 1356, 1358, 1371, 1385, 1387, 1396, 1409, 1419, 1429, 1438, 1482, 1483, 1484, 1502, 1504, 1517, 1519, 1641, 1759, 3000, 3009, 3015, 3040, 3042, 3052, 3057, 3060, 3063, 3065, 3079, 3085, 3091, 3103, 3112, 3126, 3148, 3538, 3689
Zero-point energy: 826 kJ/mol
Entropy at 298.15 K (vibrations below 60 cm^-1 counted as 60): 538.1 J/(mol K)
Rotational constants (GHz): 0.520, 0.317, 0.286

37
CO[C@@H]1O[C@@H]2CS[C@@H]3CCCO[C@@H]3[C@H]2[C@H]1C(N)=O C12H19NO4S
H 0.587 -2.609 0.668
H 0.278 0.359 -2.497
C -0.169 2.519 -0.709
H -3.374 1.761 1.164
N 0.786 3.031 0.113
C -0.842 1.260 -0.184
H -4.441 1.731 -0.256
H 1.973 0.706 -0.746
H 3.168 -1.282 -0.267
C 1.934 -1.785 2.141
H 2.186 -3.320 0.626
C 2.082 -1.395 -0.316
H 1.585 0.072 3.197
C -2.094 0.888 -0.999
C -0.013 -0.012 -0.391
O -1.687 -0.016 -1.995
H -0.550 -2.425 -1.568
H -1.102 1.406 0.864
C -0.302 -0.307 -1.850
H 1.187 2.444 0.829
H 1.332 3.791 -0.252
H -2.558 1.756 -1.470
O -3.031 0.214 -0.192
H -0.196 -1.961 -3.240
C -3.905 1.108 0.464
C 1.650 -2.382 0.765
O 1.754 0.462 1.234
C 1.302 -0.413 2.265
H 3.012 -1.689 2.284
H 1.552 -2.434 2.930
C 1.472 -0.006 -0.089
O -0.482 3.039 -1.765
H -4.617 0.505 1.019
H 0.210 -0.491 2.242
H -0.511 -0.794 0.187
S 1.806 -1.989 -2.010
C 0.019 -1.740 -2.196

**CO[C@@H]1O[C@H]2CS[C@@H]3CCCO[C@H]3[C@@H]2[C@H]1C(N)=O, C12H19NO4S**

Vibrational wavenumbers, cm⁻¹: 31, 40, 65, 86, 119, 132, 163, 168, 195, 222, 234, 284, 292, 318, 346, 347, 361, 369, 394, 397, 438, 471, 486, 520, 545, 605, 611, 654, 673, 723, 760, 780, 811, 868, 878, 890, 931, 960, 962, 968, 989, 1014, 1024, 1045, 1072, 1078, 1089, 1119, 1134, 1138, 1141, 1152, 1160, 1175, 1183, 1187, 1215, 1220, 1221, 1249, 1259, 1264, 1268, 1276, 1310, 1322, 1346, 1360, 1372, 1379, 1381, 1387, 1398, 1414, 1417, 1423, 1432, 1479, 1481, 1485, 1497, 1499, 1511, 1522, 1647, 1753, 2977, 3002, 3010, 3020, 3025, 3030, 3037, 3044, 3060, 3072, 3090, 3093, 3097, 3111, 3112, 3124, 3150, 3534, 3706
Zero-point energy: 825 kJ/mol
Entropy at 298.15 K (vibrations below 60 cm^-1 counted as 60): 541.4 J/(mol K)
Rotational constants (GHz): 0.546, 0.304, 0.223

37
CO[C@@H]1O[C@H]2CS[C@@H]3CCCO[C@H]3[C@@H]2[C@H]1C(N)=O C12H19NO4S
C 0.099 2.677 -0.205
H 1.109 -0.207 2.462
H -0.747 5.101 -0.600
C 0.191 -2.081 -0.880
H -0.315 -2.882 2.837
H -0.097 -4.187 -1.254
O -1.223 3.132 -0.173
C 0.205 1.498 0.776
H -0.747 1.401 1.301
N 1.548 0.685 2.625
C 0.445 0.287 -0.145
S -0.240 -1.620 -2.579
O 0.097 -1.473 1.454
O 1.880 2.803 1.922
C 0.492 0.036 -2.657
C -1.404 4.302 -0.952
H 1.278 -2.181 -0.807
H -1.200 4.108 -2.005
H 0.794 3.483 0.018
C -0.583 -2.674 1.804
C -0.027 0.833 -1.489
H -0.738 -4.710 1.151
H -1.664 -2.500 1.752
H 1.523 0.107 -0.219
H 2.285 0.783 3.298
H 0.169 0.462 -3.606
H 0.877 -4.017 1.014
H -1.542 -3.334 -0.728
C -0.243 -1.029 0.145
H 1.580 -0.017 -2.643
H -2.439 4.606 -0.829
C -0.464 -3.424 -0.569
H -1.333 -0.900 0.089
C -0.186 -3.808 0.880
C 1.297 1.739 1.817
H -1.123 0.833 -1.521
O 0.446 2.169 -1.484

**CO[C@@H]1OC[C@@H](C(=O)[C@@]2(C#N)CCO[C@@H]2NO)[C@H]1OC, C12H18N2O6**

Vibrational wavenumbers, cm⁻¹: 26, 31, 54, 71, 81, 92, 110, 118, 134, 145, 159, 170, 186, 187, 194, 209, 220, 233, 264, 293, 322, 377, 409, 426, 446, 458, 501, 536, 537, 581, 584, 611, 708, 744, 782, 808, 832, 843, 864, 903, 937, 950, 961, 986, 997, 1008, 1024, 1033, 1062, 1074, 1095, 1107, 1127, 1135, 1150, 1163, 1171, 1184, 1187, 1189, 1206, 1223, 1228, 1249, 1265, 1282, 1291, 1305, 1329, 1331, 1355, 1361, 1368, 1370, 1387, 1403, 1405, 1425, 1478, 1484, 1493, 1498, 1503, 1505, 1515, 1522, 1529, 1534, 1773, 2283, 3013, 3018, 3048, 3071, 3074, 3077, 3082, 3085, 3090, 3098, 3118, 3122, 3132, 3146, 3148, 3155, 3500, 3804
Zero-point energy: 816 kJ/mol
Entropy at 298.15 K (vibrations below 60 cm^-1 counted as 60): 614.2 J/(mol K)
Rotational constants (GHz): 0.686, 0.220, 0.192

38
CO[C@@H]1OC[C@@H](C(=O)[C@@]2(C#N)CCO[C@@H]2NO)[C@H]1OC C12H18N2O6
H 0.167 -1.710 -0.275
H 5.108 -1.036 0.017
C -2.665 1.128 0.063
C -3.949 2.781 1.112
H -1.395 1.731 -1.612
H -4.019 3.861 1.187
C 3.201 -0.609 -0.389
H 2.642 -3.367 -0.217
H 3.457 0.279 -0.963
O -2.347 0.433 1.239
C -0.928 0.441 1.443
C -2.107 -0.432 -2.602
H -3.809 2.350 2.102
C 1.154 -1.829 0.166
O 1.367 1.105 -1.447
O 2.998 -1.647 -1.312
C -0.326 1.099 0.193
H 1.057 -2.318 1.131
H -3.579 0.676 -0.332
O -1.393 -0.329 -1.385
H 1.567 -3.057 -1.601
O 4.022 -1.975 1.335
C -1.448 0.969 -0.835
H -3.163 -0.187 -2.471
H -0.617 -0.592 1.581
H -0.192 2.165 0.383
H -1.677 0.232 -3.355
C 2.094 -2.603 -0.766
C 0.993 0.631 -0.404
H -2.021 -1.461 -2.936
H -0.690 0.997 2.347
H 4.048 -1.631 2.232
C 1.984 -0.040 1.722
N 2.060 0.295 2.827
O -2.842 2.498 0.272
C 1.839 -0.439 0.324
H -4.871 2.387 0.677
N 4.277 -0.800 0.550

**CO[C@@H]1OC[C@@H](C(=O)[C@]2(C#N)CCO[C@@H]2NO)[C@@H]1OC, C12H18N2O6**

Vibrational wavenumbers, cm⁻¹: 20, 38, 51, 68, 80, 107, 122, 126, 131, 134, 149, 171, 180, 191, 196, 220, 241, 248, 271, 275, 334, 350, 400, 417, 450, 477, 521, 544, 611, 643, 662, 686, 717, 756, 772, 816, 829, 849, 879, 900, 936, 949, 965, 987, 998, 1016, 1020, 1057, 1066, 1086, 1092, 1105, 1114, 1124, 1143, 1172, 1174, 1187, 1188, 1192, 1205, 1224, 1236, 1245, 1260, 1265, 1293, 1317, 1329, 1345, 1347, 1388, 1391, 1397, 1400, 1404, 1424, 1462, 1481, 1482, 1487, 1499, 1502, 1510, 1516, 1520, 1522, 1534, 1766, 2289, 3017, 3020, 3039, 3048, 3052, 3060, 3080, 3090, 3094, 3094, 3117, 3124, 3147, 3151, 3155, 3174, 3487, 3611
Zero-point energy: 818 kJ/mol
Entropy at 298.15 K (vibrations below 60 cm^-1 counted as 60): 609.7 J/(mol K)
Rotational constants (GHz): 0.609, 0.238, 0.208

38
CO[C@@H]1OC[C@@H](C(=O)[C@]2(C#N)CCO[C@@H]2NO)[C@@H]1OC C12H18N2O6
C -0.410 -2.809 1.887
O 1.534 -0.731 -1.826
N -1.719 -1.246 -1.748
O 2.589 0.275 1.599
C -0.283 0.722 -2.272
H 1.651 2.027 1.003
H 0.031 -2.717 2.880
H 0.710 0.909 4.882
C 1.643 -0.590 2.161
H -3.194 2.284 -2.269
O -2.480 0.559 -3.118
C 1.460 0.472 4.232
H 2.210 -1.384 2.653
H -2.474 -1.810 -2.126
C 0.712 0.006 -1.340
H -1.760 -0.998 0.121
H 1.932 -0.374 4.739
C -1.396 -0.260 -2.744
O -2.281 -0.607 -0.600
C -2.276 1.917 -2.722
H -0.550 2.838 -1.748
H 2.652 1.198 -0.213
C 0.689 0.259 0.154
H -0.216 0.763 0.473
N 1.008 1.576 -4.391
C -1.109 1.904 -1.744
H -1.434 -3.157 1.981
C 1.937 1.059 0.594
H -2.046 2.512 -3.608
H 0.165 -3.523 1.293
H -1.470 1.684 -0.746
O 0.787 0.038 3.061
H -1.063 -0.834 -3.610
C 0.818 -1.036 0.953
O -0.458 -1.549 1.241
H 2.222 1.214 3.995
H 1.407 -1.761 0.383
C 0.459 1.170 -3.459